One bond to hydrogen stretched or pressed, computed positions (Å) and forces (kcal/mol/Å, ±0.2). Atoms in the order of the SMILES, hydrogens last

molecule,bond,relaxed length (Å),length (Å),"force on H, away from its neighbour (kcal/mol/Å)",energy above the relaxed shape (kcal/mol)
CS[C@H]1OCOO1,C1–H8,1.087,0.956,148.5,8.5

CS[C@H]1OCOO1

C1: at (-0.926, 1.609, 0.792); force (-118.8, -43.2, 66.6)
S2: at (-1.894, 0.581, -0.327); force (-1.4, -0.8, -0.5)
C3: at (-0.675, -0.667, -0.696); force (-0.8, 0.3, -0.4)
O4: at (0.570, -0.157, -1.127); force (0.9, 0.0, 0.7)
C5: at (1.538, -0.822, -0.341); force (-0.8, 0.1, -0.1)
O6: at (0.900, -1.982, 0.127); force (0.2, 0.0, -0.1)
O7: at (-0.388, -1.396, 0.483); force (0.2, 0.0, 0.3)
H8: at (-0.125, 1.895, 0.355); force (124.1, 44.1, -68.7)
H9: at (-0.699, 1.073, 1.708); force (-2.0, -0.1, 0.8)
H10: at (-1.544, 2.473, 1.018); force (-1.9, -0.4, 1.3)
H11: at (-1.091, -1.319, -1.465); force (-0.1, 0.0, 0.2)
H12: at (2.376, -1.136, -0.959); force (0.3, 0.0, -0.1)
H13: at (1.847, -0.188, 0.491); force (0.0, 0.0, -0.1)